Conformers (computed, isolated molecules, atoms numbered as in the SMILES, hydrogens last, ±0.4 kJ/mol):

CCN(C(=O)O[C@@H](N)N(C)CC)c1ncc(S)nc1OC

conformer,shape,energy above the lowest (kJ/mol)
1,C1-C2-N3-C4 96°; C2-N3-C4-O5 -3°; N3-C4-O6-C7 178°; C4-O6-C7-N8 129°; O6-C7-N8-H28 -178°,0.00
2,C1-C2-N3-C4 -93°; C2-N3-C4-O5 5°; N3-C4-O6-C7 -172°; C4-O6-C7-N8 128°; O6-C7-N8-H28 -61°,7.10
3,C1-C2-N3-C4 73°; C2-N3-C4-O5 14°; N3-C4-O6-C7 173°; C4-O6-C7-N8 151°; O6-C7-N8-H28 -66°,8.98
4,C1-C2-N3-C4 72°; C2-N3-C4-O5 13°; N3-C4-O6-C7 -169°; C4-O6-C7-N8 82°; O6-C7-N8-H28 53°,9.78
5,C1-C2-N3-C4 -88°; C2-N3-C4-O5 -175°; N3-C4-O6-C7 -179°; C4-O6-C7-N8 69°; O6-C7-N8-H28 -62°; hydrogen bond N8-H···O5 2.29 Å,10.78

CCN(C(=O)OC)[C@@]1(SC)C[C@@H](C#N)CCN1C

conformer,shape,energy above the lowest (kJ/mol)
1,C1-C2-N3-C4 73°; C2-N3-C4-O5 -174°; N3-C4-O6-C7 -178°; C2-N3-C8-S9 59°; N3-C8-S9-C10 67°; N3 on C8 equatorial; S9 on C8 axial; C13 on C12 equatorial; C18 on N17 axial,0.00
2,C1-C2-N3-C4 73°; C2-N3-C4-O5 5°; N3-C4-O6-C7 -180°; C2-N3-C8-S9 60°; N3-C8-S9-C10 66°; N3 on C8 equatorial; S9 on C8 axial; C13 on C12 equatorial; C18 on N17 axial,5.40
3,C1-C2-N3-C4 -69°; C2-N3-C4-O5 -18°; N3-C4-O6-C7 176°; C2-N3-C8-S9 149°; N3-C8-S9-C10 -27°; N3 on C8 equatorial; S9 on C8 axial; C13 on C12 equatorial; C18 on N17 equatorial,8.05
4,C1-C2-N3-C4 -73°; C2-N3-C4-O5 1°; N3-C4-O6-C7 -179°; C2-N3-C8-S9 94°; N3-C8-S9-C10 -58°; N3 on C8 axial; S9 on C8 equatorial; C13 on C12 axial; C18 on N17 axial,16.79

CCN(C(=O)OC)[C@@]1(SC)C[C@H](C#N)CCN1C

conformer,shape,energy above the lowest (kJ/mol)
1,C1-C2-N3-C4 68°; C2-N3-C4-O5 -168°; N3-C4-O6-C7 -179°; C2-N3-C8-S9 70°; N3-C8-S9-C10 54°; N3 on C8 axial; S9 on C8 equatorial; C13 on C12 equatorial; C18 on N17 axial,0.00
2,C1-C2-N3-C4 70°; C2-N3-C4-O5 -169°; N3-C4-O6-C7 -176°; C2-N3-C8-S9 58°; N3-C8-S9-C10 70°; N3 on C8 equatorial; S9 on C8 axial; C13 on C12 axial; C18 on N17 axial,10.16
3,C1-C2-N3-C4 72°; C2-N3-C4-O5 -169°; N3-C4-O6-C7 180°; C2-N3-C8-S9 80°; N3-C8-S9-C10 153°; N3 on C8 axial; S9 on C8 equatorial; C13 on C12 equatorial; C18 on N17 axial,10.18
4,C1-C2-N3-C4 -74°; C2-N3-C4-O5 1°; N3-C4-O6-C7 178°; C2-N3-C8-S9 90°; N3-C8-S9-C10 -63°; N3 on C8 axial; S9 on C8 equatorial; C13 on C12 equatorial; C18 on N17 axial,13.58

CCN(C(=O)c1cnc[nH]1)c1[nH]cc2c1CC2

conformer,shape,energy above the lowest (kJ/mol)
1,C1-C2-N3-C4 86°; C2-N3-C4-O5 6°; N3-C4-C6-C7 3°; C2-N3-C11-N12 -100°,0.00
2,C1-C2-N3-C4 94°; C2-N3-C4-O5 177°; N3-C4-C6-C7 -12°; C2-N3-C11-N12 178°; hydrogen bond N12-H···O5 1.94 Å,1.29
3,C1-C2-N3-C4 103°; C2-N3-C4-O5 -3°; N3-C4-C6-C7 -1°; C2-N3-C11-N12 99°,1.98

CCN(C(=O)c1nc(O[C@@H](C)CC#N)ns1)c1nnn(C)c1C#N

conformer,shape,energy above the lowest (kJ/mol)
1,C1-C2-N3-C4 -85°; C2-N3-C4-O5 0°; N3-C4-C6-N7 13°; N7-C8-O9-C10 -6°; C8-O9-C10-C11 163°,0.00
2,C1-C2-N3-C4 103°; C2-N3-C4-O5 169°; N3-C4-C6-N7 -14°; N7-C8-O9-C10 179°; C8-O9-C10-C11 162°,13.34
3,C1-C2-N3-C4 104°; C2-N3-C4-O5 169°; N3-C4-C6-N7 -13°; N7-C8-O9-C10 179°; C8-O9-C10-C11 82°,15.56
4,C1-C2-N3-C4 81°; C2-N3-C4-O5 8°; N3-C4-C6-N7 24°; N7-C8-O9-C10 7°; C8-O9-C10-C11 77°,24.94
5,C1-C2-N3-C4 108°; C2-N3-C4-O5 165°; N3-C4-C6-N7 -22°; N7-C8-O9-C10 0°; C8-O9-C10-C11 79°,25.19

CCN(C(C)=O)[C@@]12CCCC[C@@H]1CCNC2

conformer,shape,energy above the lowest (kJ/mol)
1,C1-C2-N3-C4 -82°; C2-N3-C4-C5 -20°; C2-N3-C7-C8 -94°; N3 on C7 equatorial; C16 on C7 axial; C13 on C12 equatorial; N3 on C7 axial; C8 on C7 equatorial; C11 on C12 axial,0.00
2,C1-C2-N3-C4 78°; C2-N3-C4-C5 26°; C2-N3-C7-C8 90°,18.54
3,C1-C2-N3-C4 -80°; C2-N3-C4-C5 9°; C2-N3-C7-C8 112°,20.51
4,C1-C2-N3-C4 83°; C2-N3-C4-C5 14°; C2-N3-C7-C8 99°,24.91
5,C1-C2-N3-C4 99°; C2-N3-C4-C5 -13°; C2-N3-C7-C8 -97°,30.31